# Calculated reaction energies (isolated molecules, 298.15 K, ±2 kJ/mol)

{"reaction": "COC1CCC(Br)CC1 → COC1CC=CCC1 + hydrogen bromide, Br", "heat_of_reaction_kj_per_mol": 77.6, "delta_g_kj_per_mol": 30.5}